Conformers of O=C1CC[C@@H](F)C[C@H]1Br, calculated (isolated molecules, atoms numbered as in the SMILES, hydrogens last, ±0.1 kcal/mol)

conformer,shape,energy above the lowest (kcal/mol)
1,differs in other angles,0.00
2,differs in other angles,0.54
3,differs in other angles,3.33